**Bonds broken and formed (calculated, gas phase, 298.15 K, bond dissociation enthalpies in kJ/mol, ±2 kJ/mol)**

CS(=O)(=O)COc1cccc(C#N)c1 + ClCl -> N#Cc1cccc(OCS(=O)(=O)CCl)c1 + Cl; broken C-H in CS(=O)(=O)COc1cccc(C#N)c1 440.5, Cl-Cl in ClCl 242.0; formed C-Cl in N#Cc1cccc(OCS(=O)(=O)CCl)c1 344.1, H-Cl in Cl 431.1; ΔH 682.5 - 775.2 = -92.7 kJ/mol

CN(CC(=O)O)C(=O)CS + [H][H] -> CC(=O)O + CNC(=O)CS; broken C-N in CN(CC(=O)O)C(=O)CS 355.2, H-H in [H][H] 435.4; formed C-H in CC(=O)O 412.6, N-H in CNC(=O)CS 453.5; ΔH 790.6 - 866.1 = -75.5 kJ/mol

CC(=O)Oc1cccc(CCS)c1 + Br -> SCBr + CC(=O)Oc1cccc(C)c1; broken C-C in CC(=O)Oc1cccc(CCS)c1 305.4, Br-H in Br 364.7; formed C-Br in SCBr 260.7, C-H in CC(=O)Oc1cccc(C)c1 375.5; ΔH 670.1 - 636.2 = 33.9 kJ/mol